Calculated positions (Å), relaxed molecules. Atoms in the order of the SMILES, hydrogens last

Positions:
O1 2.637 0.481 0.067
C2 1.739 1.225 -0.238
O3 1.951 2.504 -0.618
C4 0.305 0.893 -0.252
C5 -0.096 -0.338 0.097
C6 -1.476 -0.761 0.115
C7 -1.804 -2.002 0.474
F8 -3.073 -2.410 0.496
H9 2.907 2.638 -0.580
H10 -0.389 1.665 -0.550
H11 0.665 -1.055 0.383
H12 -2.257 -0.066 -0.165
H13 -1.108 -2.773 0.771

Bonds of each atom but hydrogen, with their lengths:
O1: C2 1.205
C2: O1 1.205, O3 1.351, C4 1.472
O3: C2 1.351, H9 0.966
C4: C2 1.472, C5 1.341, H10 1.080
C5: C4 1.341, C6 1.443, H11 1.084
C6: C5 1.443, C7 1.333, H12 1.082
C7: C6 1.333, F8 1.333, H13 1.080
F8: C7 1.333

Double bonds: O1=C2, C4=C5, C6=C7

SMILES: O=C(O)/C=C/C=C/F


Positions:
N1 -0.043 -1.539 0.673
C2 0.159 -0.999 -0.538
S3 0.008 -1.852 -1.937
C4 0.552 0.460 -0.521
C5 -0.434 1.353 0.198
F6 -0.395 1.106 1.573
H7 -0.042 -0.966 1.499
H8 -0.340 -2.497 0.726
H9 0.640 0.794 -1.551
H10 1.530 0.564 -0.046
H11 -0.179 2.401 0.056
H12 -1.456 1.174 -0.133

Bonds of each atom but hydrogen, with their lengths:
N1: C2 1.341, H7 1.005, H8 1.004
C2: N1 1.341, S3 1.645, C4 1.511
S3: C2 1.645
C4: C2 1.511, C5 1.512, H9 1.086, H10 1.092
C5: C4 1.512, F6 1.398, H11 1.088, H12 1.089
F6: C5 1.398

Double bond: C2=S3

SMILES: NC(=S)CCF